Computed conformers (gas phase, atoms numbered as in the SMILES, hydrogens last, ±0.4 kJ/mol)

C1CC[C@H]2[C@H](C1)CC[C@@H]1OCN[C@@H]21

conformer,shape,ΔE (kJ/mol)
1,differs in other angles,0.0
2,differs in other angles,6.0
3,differs in other angles,18.4

C1CC[C@H]2[C@@H](C1)CC[C@H]1OCN[C@H]21

conformer,shape,ΔE (kJ/mol)
1,C13 on C4 axial; C7 on C5 equatorial; C3 on C4 equatorial; C6 on C5 axial; O10 on C9 equatorial; N12 on C13 equatorial,0.0
2,differs in other angles,29.2

C1CC[C@H]2[C@@H](C1)CC[C@H]1OCN[C@@H]21

conformer,shape,ΔE (kJ/mol)
1,differs in other angles,0.0
2,differs in other angles,5.6
3,differs in other angles,14.7
4,differs in other angles,14.7
5,differs in other angles,15.0